Distorted molecules, calculated positions (Å) and forces (kcal/mol/Å, ±0.2). Atoms in the order of the SMILES, hydrogens last

## O=C(O)/N=C/C=C/c1ccccc1

Energy above the relaxed shape: 140.5 kcal/mol

atom x y z Fx Fy Fz
O1 2.587 0.367 -4.456 14.1 74.6 30.3
C2 2.597 1.459 -3.801 -65.8 -221.8 -28.3
O3 3.075 2.520 -4.197 61.0 74.1 -70.4
N4 1.946 1.557 -2.598 -25.6 16.4 85.0
C5 1.435 0.500 -2.001 4.0 161.9 46.5
C6 0.703 0.519 -0.790 -36.7 16.8 33.5
C7 -0.014 -0.479 -0.177 119.2 -91.9 -180.4
C8 -0.740 -0.761 0.886 -69.0 154.5 161.0
C9 -1.218 -1.967 1.316 62.8 12.1 -98.6
C10 -1.937 -2.249 2.312 16.7 345.2 79.9
C11 -2.242 -0.926 3.233 2.1 -180.2 -51.6
C12 -1.664 0.204 2.942 -36.9 128.5 66.9
C13 -1.031 0.469 1.809 31.6 -147.3 -93.6
H14 2.908 3.117 -3.508 -5.2 44.0 33.6
H15 1.464 -0.271 -2.520 11.3 -177.5 -100.1
H16 0.498 1.463 -0.387 8.3 39.6 11.8
H17 0.250 -1.484 -0.807 -17.9 40.8 30.6
H18 -0.918 -2.670 0.661 18.3 -69.4 -47.6
H19 -2.293 -2.981 2.642 -115.3 -259.1 98.6
H20 -2.820 -1.149 4.075 -17.3 3.8 26.9
H21 -1.955 1.117 3.589 16.7 -34.8 -17.8
H22 -0.693 1.359 1.488 23.9 69.8 -16.5

## CC(C)CC(=O)C[Si](C)(C)C

Energy above the relaxed shape: 139.3 kcal/mol

atom x y z Fx Fy Fz
C1 -0.125 -0.885 -3.643 107.0 -108.2 -238.5
C2 -0.851 -0.777 -2.502 -24.3 73.2 167.0
C3 -0.893 -1.973 -1.502 35.7 -43.4 -122.6
C4 -0.158 0.354 -1.708 19.3 -57.5 81.6
C5 -0.967 0.919 -0.438 38.2 -30.0 -72.3
O6 -2.116 0.617 -0.200 5.7 8.0 0.6
C7 -0.052 1.659 0.428 -138.2 13.4 36.8
Si8 0.266 0.566 1.771 126.5 4.2 118.8
C9 1.477 1.707 2.955 -38.4 -13.2 40.3
C10 1.474 -0.900 1.384 -26.2 6.6 68.9
C11 -1.101 0.185 2.884 -66.4 -67.4 -52.4
H12 -0.626 -1.797 -4.415 27.6 50.3 46.4
H13 -0.019 -0.056 -4.470 -14.0 -21.6 51.5
H14 1.072 -1.343 -3.667 -75.0 30.4 21.3
H15 -1.798 -0.309 -2.619 -30.8 -7.1 -14.7
H16 -1.393 -1.848 -0.553 4.2 0.6 -1.3
H17 -1.370 -2.736 -2.253 6.2 13.0 49.5
H18 0.225 -2.301 -1.593 -43.3 7.1 30.7
H19 0.943 -0.020 -1.389 -55.5 12.8 -2.3
H20 0.127 1.160 -2.255 7.2 61.6 -46.2
H21 0.671 2.237 0.136 115.1 40.8 -66.1
H22 -0.579 2.561 0.821 -16.9 -21.3 15.8
H23 2.355 2.083 2.502 22.3 7.2 -22.8
H24 0.856 2.680 3.206 27.3 -44.6 5.2
H25 1.952 1.111 3.922 -41.2 36.4 -48.9
H26 2.239 -0.551 0.735 19.5 3.4 -7.8
H27 1.882 -1.438 2.406 -27.6 31.4 -65.7
H28 0.764 -1.452 0.822 -0.7 -41.1 -13.1
H29 -1.112 -0.526 3.684 29.2 -24.0 4.7
H30 -1.904 -0.332 2.152 26.3 31.4 35.6
H31 -1.573 0.941 3.424 -18.7 48.0 -0.1

## O=[N+]([O-])[C@H]1CC[C@@H]([C@@H]2CO2)C1

Energy above the relaxed shape: 229.4 kcal/mol

atom x y z Fx Fy Fz
O1 -1.048 -1.530 -1.639 116.6 -4.4 -14.0
N2 0.392 -1.887 -1.561 -223.2 -60.6 13.9
O3 0.762 -2.889 -2.084 25.4 -2.4 -42.7
C4 0.913 -1.530 -0.319 70.3 -27.9 67.8
C5 1.647 -0.293 -0.765 158.0 10.5 24.8
C6 0.741 0.951 -0.600 16.9 -109.4 -9.7
C7 -0.082 0.636 0.560 89.6 -101.3 97.2
C8 -1.387 1.049 0.520 -53.2 -184.8 -123.2
C9 -1.752 2.104 1.078 -210.6 283.3 53.3
O10 -2.229 1.031 1.766 12.6 -48.4 0.8
C11 -0.020 -1.131 0.917 210.4 240.4 -284.7
H12 1.603 -2.580 -0.010 -35.8 79.1 -20.3
H13 2.613 -0.218 0.003 -52.1 3.3 -38.8
H14 2.290 -0.484 -1.840 -50.3 18.2 63.0
H15 0.142 0.774 -1.401 -50.4 9.6 -63.5
H16 1.268 1.800 -0.739 33.3 66.5 5.8
H17 0.408 0.950 1.505 -9.5 8.9 -10.5
H18 -2.085 0.770 -0.290 26.1 -10.9 1.1
H19 -1.279 2.747 1.650 80.1 61.2 56.5
H20 -2.637 2.832 0.648 41.7 -43.0 8.3
H21 -0.784 -1.453 0.762 -362.6 -155.9 -43.9
H22 0.506 -1.188 1.613 166.6 -32.0 259.0